## (BeS)10 clusters by shape (±1.7 kJ/mol), computed

| shape | neighbours per atom | length × width × height (Å) | energy above the lowest of the shapes tried (kJ/mol) |
| --- | --- | --- | --- |
| stack of 2 rings of 10 atoms | 3.0 | 6.3 × 6.1 × 2.7 | 183 |
| hollow cage | 3.0 | 5.9 × 5.8 × 4.3 | 0 |
| block of 2 × 2 × 5 atoms | 3.6 | 8.2 × 2.7 × 2.6 | 348 |

Lowest (Å):
20
Be10S10
S       0.957     -1.156      3.156
Be     -0.554      0.150      2.844
Be      1.470      0.329      1.868
S       0.363      1.901      2.540
Be     -0.300     -1.911      1.777
S      -2.006     -0.822      1.853
S       2.188      0.009      0.002
S       0.373     -3.139      0.375
Be      1.472     -1.768     -0.654
Be     -0.309      2.499      0.775
Be      1.465      1.463     -1.208
S       0.947      3.320     -0.567
Be     -2.012      0.001      0.004
S      -2.013      2.015     -0.209
Be     -0.551     -2.530     -1.291
S      -2.008     -1.190     -1.633
S       0.955     -2.142     -2.582
S       0.362      1.256     -2.907
Be     -0.307     -0.574     -2.544
Be     -0.560      2.392     -1.544


## (LiI)15 clusters by shape (from a machine-learned potential, ±0.4 kcal/mol)

shape,neighbours per atom,length × width × height (Å),energy above the lowest of the shapes tried (kcal/mol)
stack of 5 rings of 6 atoms,3.6,11.4 × 6.1 × 5.3,6.6
block of 2 × 3 × 5 atoms,3.9,11.4 × 6.2 × 3.4,0.0
stack of 3 rings of 10 atoms,3.3,9.8 × 9.6 × 5.6,34.3

Lowest (Å):
atom,x,y,z
Li,0.389,0.161,0.186
I,-0.319,-0.326,2.716
Li,0.311,-0.008,5.427
I,-0.322,-0.324,8.139
Li,0.385,0.165,10.669
I,-0.362,2.711,-0.255
Li,-0.002,2.712,2.605
I,-0.390,2.718,5.427
Li,-0.004,2.718,8.250
I,-0.364,2.716,11.111
Li,0.386,5.263,0.184
I,-0.320,5.756,2.712
Li,0.302,5.443,5.427
I,-0.320,5.757,8.142
Li,0.386,5.268,10.672
I,2.973,-0.061,-0.127
Li,2.480,-0.056,2.640
I,2.990,-0.373,5.427
Li,2.476,-0.054,8.217
I,2.969,-0.060,10.982
Li,2.534,2.712,-0.026
I,2.884,2.716,2.755
Li,2.506,2.735,5.428
I,2.881,2.717,8.101
Li,2.533,2.715,10.881
I,2.968,5.490,-0.134
Li,2.477,5.484,2.634
I,2.986,5.801,5.428
Li,2.477,5.485,8.220
I,2.970,5.493,10.986


## CdSe clusters by size (errors not measured)

| units | neighbours per atom | mean bond (Å) | binding energy per unit, from single units (eV) |
| --- | --- | --- | --- |
| 2 | 2.0 | 2.54 | 1.79 |
| 3 | 2.0 | 2.46 | 2.68 |
| 4 | 2.0 | 2.44 | 2.84 |
| 5 | 2.8 | 2.61 | 2.89 |
| 6 | 3.0 | 2.62 | 3.12 |
| 8 | 3.0 | 2.60 | 3.26 |